Computed positions (Å), a relaxed molecule. Atoms in the order of the SMILES, hydrogens last

atom	x (Å)	y (Å)	z (Å)
C1	0.697	2.041	-0.700
N2	0.803	0.620	-0.965
C3	0.073	-0.195	-0.313
Si4	-1.222	0.234	1.022
C5	0.262	-1.665	-0.662
C6	0.662	-2.436	0.516
N7	0.969	-3.011	1.471
H8	1.678	2.408	-0.406
H9	0.424	2.546	-1.625
H10	-0.027	2.310	0.074
H11	-0.569	0.788	2.220
H12	-2.185	1.213	0.487
H13	-1.923	-1.018	1.356
H14	1.026	-1.746	-1.432
H15	-0.669	-2.089	-1.041

Bonds of each atom but hydrogen, with their lengths:
C1: N2 1.449, H8 1.088, H9 1.089, H10 1.093
N2: C1 1.449, C3 1.274
C3: N2 1.274, Si4 1.909, C5 1.523
Si4: C3 1.909, H11 1.473, H12 1.474, H13 1.473
C5: C3 1.523, C6 1.464, H14 1.088, H15 1.091
C6: C5 1.464, N7 1.156
N7: C6 1.156

Double bond: N2=C3
Triple bond: C6#N7

N2=C3 Z: C1 and Si4 on the same side

SMILES: C/N=C(\[SiH3])CC#N